Proton affinities, computed (gas phase, 298.15 K, ±0.4 kcal/mol):

C=CCSCN(C)C:

ion formed	atom	proton affinity (kcal/mol)
C=CCSC[NH+](C)C	N	227.4

Fc1nnsn1:

ion formed	atom	proton affinity (kcal/mol)
Fc1nsn[nH+]1	N	186.0
Fc1n[nH+]sn1	N	179.3
Fc1nns[nH+]1	N	174.7

O=CBr:

ion formed	atom	proton affinity (kcal/mol)
[OH+]=CBr	O	166.9